Conformers (calculated, isolated molecules, atoms numbered as in the SMILES, hydrogens last, from a machine-learned potential, ±0.4 kJ/mol)

C[S@](=O)[C@@H]1CC[C@@H](CCl)C1

conformer: shape, relative energy (kJ/mol)
1: C1-S2-C4-C5 -172°; C6-C7-C8-Cl9 59°, 0.00
2: C1-S2-C4-C5 179°; C6-C7-C8-Cl9 178°, 1.28
3: C1-S2-C4-C5 -173°; C6-C7-C8-Cl9 -63°, 1.74
4: C1-S2-C4-C5 -73°; C6-C7-C8-Cl9 -64°, 1.75
5: C1-S2-C4-C5 -69°; C6-C7-C8-Cl9 -180°, 4.08

C[C@](Oc1cccnc1)([C@H]1CCNC1)[C@@H]1C[C@@H](S(N)(=O)=O)C1

1: C1-C2-O3-C4 75°; C2-O3-C4-C5 -89°; C1-C2-C10-C11 64°; C1-C2-C15-C16 67°; C16-C17-S18-N19 167°, 0.00
2: C1-C2-O3-C4 -42°; C2-O3-C4-C5 -95°; C1-C2-C10-C11 42°; C1-C2-C15-C16 -60°; C16-C17-S18-N19 171°, 0.33
3: C1-C2-O3-C4 30°; C2-O3-C4-C5 -73°; C1-C2-C10-C11 -61°; C1-C2-C15-C16 -59°; C16-C17-S18-N19 -71°, 4.22
4: C1-C2-O3-C4 -74°; C2-O3-C4-C5 85°; C1-C2-C10-C11 -79°; C1-C2-C15-C16 -71°; C16-C17-S18-N19 53°, 8.36
5: C1-C2-O3-C4 -33°; C2-O3-C4-C5 -106°; C1-C2-C10-C11 47°; C1-C2-C15-C16 -61°; C16-C17-S18-N19 170°, 8.38

C[C@](Oc1cccnc1)([C@@H]1CCNC1)[C@@H]1C[C@@H](S(N)(=O)=O)C1

1: C1-C2-O3-C4 81°; C2-O3-C4-C5 99°; C1-C2-C10-C11 175°; C1-C2-C15-C16 67°; C16-C17-S18-N19 170°, 0.00
2: C1-C2-O3-C4 77°; C2-O3-C4-C5 97°; C1-C2-C10-C11 176°; C1-C2-C15-C16 68°; C16-C17-S18-N19 -71°, 0.18
3: C1-C2-O3-C4 -50°; C2-O3-C4-C5 -92°; C1-C2-C10-C11 -55°; C1-C2-C15-C16 -56°; C16-C17-S18-N19 170°, 2.59
4: C1-C2-O3-C4 -73°; C2-O3-C4-C5 -98°; C1-C2-C10-C11 46°; C1-C2-C15-C16 -70°; C16-C17-S18-N19 -68°, 3.05
5: C1-C2-O3-C4 -51°; C2-O3-C4-C5 -108°; C1-C2-C10-C11 170°; C1-C2-C15-C16 -61°; C16-C17-S18-N19 -71°, 5.46

C=C(SC)c1cccc(CS)c1

1: C1-C2-S3-C4 -134°; C1-C2-C5-C6 -137°; C8-C9-C10-S11 110°; C9-C10-S11-H23 -56°, 0.00
2: C1-C2-S3-C4 134°; C1-C2-C5-C6 -42°; C8-C9-C10-S11 -84°; C9-C10-S11-H23 -58°, 0.04
3: C1-C2-S3-C4 133°; C1-C2-C5-C6 -42°; C8-C9-C10-S11 73°; C9-C10-S11-H23 55°, 0.04
4: C1-C2-S3-C4 134°; C1-C2-C5-C6 137°; C8-C9-C10-S11 -96°; C9-C10-S11-H23 -177°, 2.56
5: C1-C2-S3-C4 -134°; C1-C2-C5-C6 43°; C8-C9-C10-S11 -81°; C9-C10-S11-H23 178°, 2.94

CC[C@H](F)N(c1ncsn1)C(O)O

1: C1-C2-C3-F4 -176°; C2-C3-N5-C6 -110°; C3-N5-C6-N7 -176°; C3-N5-C11-O12 -98°; N5-C11-O12-H22 -166°; hydrogen bond O13-H···N7 1.93 Å, 0.00
2: C1-C2-C3-F4 -61°; C2-C3-N5-C6 -125°; C3-N5-C6-N7 3°; C3-N5-C11-O12 -101°; N5-C11-O12-H22 -166°; hydrogen bond O13-H···N10 1.91 Å, 3.64
3: C1-C2-C3-F4 -176°; C2-C3-N5-C6 -111°; C3-N5-C6-N7 175°; C3-N5-C11-O12 -103°; N5-C11-O12-H22 -71°; hydrogen bond O13-H···N7 2.07 Å, 4.18
4: C1-C2-C3-F4 -177°; C2-C3-N5-C6 -123°; C3-N5-C6-N7 180°; C3-N5-C11-O12 -112°; N5-C11-O12-H22 -68°; hydrogen bond O13-H···N7 2.10 Å, 4.20
5: C1-C2-C3-F4 -60°; C2-C3-N5-C6 -117°; C3-N5-C6-N7 -7°; C3-N5-C11-O12 -104°; N5-C11-O12-H22 -66°; hydrogen bond O13-H···N10 2.08 Å, 4.28

Cc1cccc(C(N)=O)c1C#Cc1coc(C(F)(F)F)n1

1: C5-C6-C7-N8 171°; C6-C7-N8-H28 177°; O15-C16-C17-F18 -59°, 0.00
2: C5-C6-C7-N8 155°; C6-C7-N8-H28 177°; O15-C16-C17-F18 -53°, 0.44
3: C5-C6-C7-N8 -38°; C6-C7-N8-H28 -173°; O15-C16-C17-F18 -178°, 4.64
4: C5-C6-C7-N8 -39°; C6-C7-N8-H28 -21°; O15-C16-C17-F18 58°, 4.74